A relaxed molecule, computed positions (Å). Atoms in no particular order

atom,x (Å),y (Å),z (Å)
H1,-1.259,2.173,2.139
F2,-1.592,-0.354,4.264
F3,-3.159,0.973,3.616
O4,0.324,1.785,0.175
F5,-1.517,1.736,4.779
O6,0.665,-1.567,-2.263
H7,2.704,-0.776,-0.946
C8,-0.279,0.322,1.964
C9,-1.839,0.874,3.808
H10,2.310,0.966,-0.912
C11,1.034,-0.213,-2.159
C12,-1.095,1.188,2.553
H13,0.293,-1.512,-4.301
C14,0.422,0.711,0.714
H15,-1.115,-1.201,-3.260
O16,1.179,-0.298,0.272
C17,1.904,-0.042,-0.943
H18,1.605,0.101,-3.041
H19,0.150,0.427,-2.085
H20,-0.438,-2.842,-3.374
H21,-0.104,-0.668,2.357
C22,-0.193,-1.783,-3.359

SMILES: COCCOC(=O)/C=C/C(F)(F)F